## Enthalpies of isomers, calculated (gas phase, 298.15 K)

### C8H12OSi (±0.8 kJ/mol)

{"isomer": "C=CO[C@@H](C#CC)/C=C/[SiH3]", "delta_h_relative_to_the_lowest_isomer_listed_kj_per_mol": 0}
{"isomer": "C=CO[C@@H](C#CC)/C=C\\[SiH3]", "delta_h_relative_to_the_lowest_isomer_listed_kj_per_mol": 3}

### C8H14BrF3N2O (±1 kJ/mol)

{"isomer": "CN[C@@H](O[C@@H]1C[C@H](Br)CCN1)C(F)(F)F", "delta_h_relative_to_the_lowest_isomer_listed_kj_per_mol": 7}
{"isomer": "CN[C@@H](O[C@@H]1C[C@@H](Br)CCN1)C(F)(F)F", "delta_h_relative_to_the_lowest_isomer_listed_kj_per_mol": 6}
{"isomer": "CN[C@@H](O[C@H]1C[C@H](Br)CCN1)C(F)(F)F", "delta_h_relative_to_the_lowest_isomer_listed_kj_per_mol": 5}
{"isomer": "CN[C@@H](O[C@H]1C[C@@H](Br)CCN1)C(F)(F)F", "delta_h_relative_to_the_lowest_isomer_listed_kj_per_mol": 0}

### C15H11N5 (±4 kJ/mol)

{"isomer": "c1ccc(Nc2nc3ccncc3c3nc[nH]c23)cc1", "delta_h_relative_to_the_lowest_isomer_listed_kj_per_mol": 0}
{"isomer": "C#CC[C@@H](c1cc(C#C)c2cc[nH]c2n1)c1nc[nH]n1", "delta_h_relative_to_the_lowest_isomer_listed_kj_per_mol": 383}
{"isomer": "c1cc(Cc2cnc[nH]2)c2ccc3nnncc3c2c1", "delta_h_relative_to_the_lowest_isomer_listed_kj_per_mol": 190}

### C6H6F3NO2 (±0.9 kJ/mol)

{"isomer": "N#CCC/C(O)=C\\OC(F)(F)F", "delta_h_relative_to_the_lowest_isomer_listed_kj_per_mol": 15}
{"isomer": "N#CCC/C(O)=C/OC(F)(F)F", "delta_h_relative_to_the_lowest_isomer_listed_kj_per_mol": 0}